Bonds broken and formed, computed (gas phase, 298.15 K, bond dissociation enthalpies in kJ/mol, from a machine-learned potential, ±2 kJ/mol)

CC(C)CP(C)(C)=O + Cl → CC(CCl)CP(C)(C)=O + [H][H]: ΔH 59.9 kJ/mol
  broken: C-H in CC(C)CP(C)(C)=O 426.9, Cl-H in Cl 431.1
  formed: C-Cl in CC(CCl)CP(C)(C)=O 362.7, H-H in [H][H] 435.4

CCP(C)(C)=O + N → CP(C)(=O)CCN + [H][H]: ΔH 73.5 kJ/mol
  broken: C-H in CCP(C)(C)=O 420.7, N-H in N 448.6
  formed: C-N in CP(C)(=O)CCN 360.4, H-H in [H][H] 435.4

COCCP(C)(C)=O + C → CCOC + CP(C)(C)=O: ΔH 8.6 kJ/mol
  broken: C-C in COCCP(C)(C)=O 366.4, C-H in C 438.0
  formed: C-C in CCOC 364.9, C-H in CP(C)(C)=O 430.9

CP(C)(=O)CC(F)F + BrBr → CP(C)(=O)CBr + FC(F)Br: ΔH 6.3 kJ/mol
  broken: C-C in CP(C)(=O)CC(F)F 398.6, Br-Br in BrBr 192.5
  formed: C-Br in CP(C)(=O)CBr 292.1, C-Br in FC(F)Br 292.7